Reaction energies (calculated, gas phase, 298.15 K, ±0.7 kcal/mol):

reaction: type, ΔH (kcal/mol), ΔG (kcal/mol)
- COc1ncccc1C(=O)CCl + hydrogen chloride (Cl) -> COc1ncccc1C(C)=O + chlorine (ClCl): reverse of the chlorination of a saturated carbon, 24.9, 24.4